Vibrations, calculated (gas phase, harmonic)

O=Cc1ccc(F)[nH]1, C5H4FNO:

Frequencies (harmonic, cm-1): 139, 162, 235, 372, 424, 507, 533, 635, 654, 663, 773, 779, 866, 1005, 1007, 1021, 1053, 1211, 1251, 1335, 1388, 1456, 1501, 1555, 1632, 1719, 2976, 3256, 3284, 3654
Zero-point energy: 2.296 eV
Entropy at 298.15 K (vibrations below 60 cm^-1 counted as 60): 338.0 J/(mol K)
Rotational constants (GHz): 4.934, 1.461, 1.127

O=[N+]([O-])c1ccc(C(F)F)[nH]1, C5H4F2N2O2:

Frequencies (harmonic, cm-1): 17, 79, 121, 124, 201, 250, 379, 433, 453, 545, 563, 592, 606, 706, 758, 802, 812, 823, 892, 1001, 1007, 1054, 1086, 1113, 1173, 1259, 1302, 1369, 1379, 1404, 1485, 1496, 1538, 1591, 1620, 3124, 3260, 3287, 3647
Zero-point energy: 2.687 eV
Entropy at 298.15 K (vibrations below 60 cm^-1 counted as 60): 403.1 J/(mol K)
Rotational constants (GHz): 2.495, 0.627, 0.550

O=[N+]([O-])c1ccc([C@@H]2CO2)[nH]1, C6H6N2O3:

Frequencies (harmonic, cm-1): 65, 91, 116, 137, 209, 243, 400, 432, 457, 541, 584, 628, 686, 694, 760, 803, 821, 856, 887, 890, 979, 1003, 1032, 1058, 1100, 1150, 1170, 1174, 1248, 1269, 1298, 1379, 1405, 1469, 1485, 1526, 1542, 1581, 1616, 3116, 3161, 3218, 3258, 3284, 3642
Zero-point energy: 3.376 eV
Entropy at 298.15 K (vibrations below 60 cm^-1 counted as 60): 399.4 J/(mol K)
Rotational constants (GHz): 2.613, 0.692, 0.568

O=[N+]([O-])c1ccc(F)[nH]1, C4H3FN2O2:

Frequencies (harmonic, cm-1): 101, 156, 192, 318, 394, 450, 496, 562, 602, 648, 680, 756, 786, 819, 881, 992, 1015, 1054, 1162, 1250, 1306, 1400, 1455, 1498, 1550, 1583, 1636, 3279, 3290, 3661
Zero-point energy: 2.106 eV
Entropy at 298.15 K (vibrations below 60 cm^-1 counted as 60): 352.1 J/(mol K)
Rotational constants (GHz): 4.312, 1.117, 0.887

O=[N+]([O-])c1ccc(O)[nH]1, C4H4N2O3:

Frequencies (harmonic, cm-1): 103, 152, 193, 253, 314, 394, 445, 511, 562, 600, 671, 694, 753, 763, 818, 874, 997, 1014, 1055, 1163, 1189, 1284, 1316, 1403, 1440, 1523, 1570, 1583, 1630, 3261, 3284, 3662, 3860
Zero-point energy: 2.439 eV
Entropy at 298.15 K (vibrations below 60 cm^-1 counted as 60): 358.9 J/(mol K)
Rotational constants (GHz): 4.312, 1.143, 0.904